**Vibrations (calculated, isolated molecules, harmonic)**

**N#Cc1snc(/N=C(\N)n2nnc([N+](=O)[O-])n2)c1NN, C6H5N11O2S**

Frequencies (harmonic, cm-1): 24, 29, 46, 56, 59, 81, 126, 129, 144, 170, 201, 216, 237, 270, 297, 320, 334, 359, 395, 415, 459, 462, 490, 499, 553, 564, 580, 630, 643, 654, 673, 683, 697, 724, 766, 791, 796, 847, 914, 927, 1009, 1029, 1061, 1081, 1142, 1195, 1201, 1283, 1293, 1327, 1339, 1348, 1404, 1424, 1460, 1470, 1526, 1543, 1577, 1621, 1623, 1694, 1744, 2264, 3470, 3500, 3571, 3602, 3685
Zero-point energy: 411.2 kJ/mol
Entropy at 298.15 K (vibrations below 60 cm^-1 counted as 60): 576.9 J/(mol K)
Rotational constants (GHz): 0.974, 0.123, 0.110

**CC(=O)Oc1cc(C(C)=O)c([N+](=O)[O-])o1, C8H7NO6**

Frequencies (harmonic, cm-1): 28, 35, 51, 58, 94, 110, 151, 160, 171, 211, 227, 304, 308, 353, 408, 419, 481, 548, 582, 584, 627, 656, 678, 686, 758, 768, 839, 852, 921, 990, 1006, 1045, 1049, 1068, 1072, 1143, 1226, 1237, 1263, 1312, 1386, 1401, 1412, 1429, 1466, 1479, 1484, 1486, 1576, 1597, 1640, 1742, 1848, 3063, 3070, 3145, 3146, 3165, 3189, 3323
Zero-point energy: 397.9 kJ/mol
Entropy at 298.15 K (vibrations below 60 cm^-1 counted as 60): 509.5 J/(mol K)
Rotational constants (GHz): 1.007, 0.381, 0.280

**O=C(O)/C=C\C=C\c1ccc(C(F)(F)F)cc1, C12H9F3O2**

Frequencies (harmonic, cm-1): 2, 23, 42, 46, 60, 134, 139, 144, 213, 227, 253, 318, 358, 367, 402, 410, 440, 488, 516, 552, 585, 598, 613, 644, 656, 716, 735, 757, 779, 833, 850, 851, 866, 898, 902, 976, 990, 993, 1031, 1034, 1091, 1122, 1132, 1168, 1178, 1206, 1207, 1231, 1257, 1296, 1329, 1335, 1344, 1355, 1360, 1441, 1471, 1557, 1618, 1650, 1664, 1678, 1785, 3140, 3152, 3183, 3195, 3209, 3212, 3218, 3226, 3775
Zero-point energy: 491.8 kJ/mol
Entropy at 298.15 K (vibrations below 60 cm^-1 counted as 60): 526.3 J/(mol K)
Rotational constants (GHz): 1.430, 0.140, 0.131

**O/N=C\CN[C@@]12CCNC[C@@H]1CC2, C9H17N3O**

Frequencies (harmonic, cm-1): 34, 51, 115, 116, 166, 186, 227, 278, 329, 333, 363, 388, 399, 428, 475, 503, 558, 623, 631, 705, 734, 790, 790, 816, 867, 882, 903, 912, 931, 946, 953, 968, 980, 1009, 1031, 1062, 1082, 1107, 1130, 1159, 1181, 1186, 1202, 1223, 1233, 1254, 1264, 1270, 1293, 1306, 1325, 1344, 1356, 1366, 1376, 1386, 1390, 1397, 1474, 1475, 1489, 1490, 1496, 1502, 1506, 1512, 1708, 2999, 3004, 3025, 3030, 3047, 3054, 3063, 3073, 3086, 3088, 3092, 3119, 3147, 3192, 3498, 3499, 3848
Zero-point energy: 698.8 kJ/mol
Entropy at 298.15 K (vibrations below 60 cm^-1 counted as 60): 456.1 J/(mol K)
Rotational constants (GHz): 1.460, 0.467, 0.415